Conformers, computed (isolated molecules, atoms numbered as in the SMILES, hydrogens last, ±0.1 kcal/mol):

CP(C)N1C[C@@H]([Si](C)(C)C)[C@@H](Nc2nnon2)[C@@H]1S(N)(=O)=O:

conformer: shape, relative energy (kcal/mol)
- 1: C1-P2-N4-C5 -48°; C5-C6-Si7-C8 54°; C6-C11-N12-C13 -171°; C11-N12-C13-N14 -165°; C11-C18-S19-N20 72°, 0.00
- 2: C1-P2-N4-C5 -64°; C5-C6-Si7-C8 -165°; C6-C11-N12-C13 -71°; C11-N12-C13-N14 -168°; C11-C18-S19-N20 160°; hydrogen bond N12-H···O21 2.28 Å, 0.36
- 3: C1-P2-N4-C5 -51°; C5-C6-Si7-C8 50°; C6-C11-N12-C13 177°; C11-N12-C13-N14 -165°; C11-C18-S19-N20 -180°, 0.39
- 4: C1-P2-N4-C5 -49°; C5-C6-Si7-C8 54°; C6-C11-N12-C13 -167°; C11-N12-C13-N14 39°; C11-C18-S19-N20 74°, 0.77
- 5: C1-P2-N4-C5 139°; C5-C6-Si7-C8 55°; C6-C11-N12-C13 177°; C11-N12-C13-N14 -169°; C11-C18-S19-N20 165°, 1.81

CP(C)N1C[C@@H]([Si](C)(C)C)[C@H](Nc2nnon2)[C@@H]1S(N)(=O)=O:

- 1: C1-P2-N4-C5 51°; C5-C6-Si7-C8 -167°; C6-C11-N12-C13 170°; C11-N12-C13-N14 169°; C11-C18-S19-N20 -164°, 0.00
- 2: C1-P2-N4-C5 -39°; C5-C6-Si7-C8 -167°; C6-C11-N12-C13 171°; C11-N12-C13-N14 -14°; C11-C18-S19-N20 -165°, 2.09
- 3: C1-P2-N4-C5 63°; C5-C6-Si7-C8 -164°; C6-C11-N12-C13 166°; C11-N12-C13-N14 164°; C11-C18-S19-N20 80°, 4.20
- 4: C1-P2-N4-C5 62°; C5-C6-Si7-C8 -43°; C6-C11-N12-C13 165°; C11-N12-C13-N14 -25°; C11-C18-S19-N20 80°; hydrogen bond N12-H···O22 2.29 Å, 4.76

CP(C)[N@@]1C[C@@H]1C(=O)c1ccc(N)c(O)c1CO:

- 1: C1-P2-N4-C5 -167°; C5-C6-C7-O8 -16°; C6-C7-C9-C10 32°; C11-C12-N13-H30 -27°; C12-C14-O15-H32 156°; hydrogen bond O15-H···O18 1.92 Å, 0.00
- 2: C1-P2-N4-C5 -166°; C5-C6-C7-O8 -9°; C6-C7-C9-C10 23°; C11-C12-N13-H30 -163°; C12-C14-O15-H32 -166°; hydrogen bond O15-H···O18 1.71 Å, 0.52
- 3: C1-P2-N4-C5 104°; C5-C6-C7-O8 9°; C6-C7-C9-C10 -32°; C11-C12-N13-H30 -27°; C12-C14-O15-H32 166°; hydrogen bond O15-H···O18 1.72 Å, 1.12
- 4: C1-P2-N4-C5 101°; C5-C6-C7-O8 -18°; C6-C7-C9-C10 -33°; C11-C12-N13-H30 -28°; C12-C14-O15-H32 165°; hydrogen bond O15-H···O18 1.73 Å, 1.14
- 5: C1-P2-N4-C5 -156°; C5-C6-C7-O8 -161°; C6-C7-C9-C10 43°; C11-C12-N13-H30 28°; C12-C14-O15-H32 -165°; hydrogen bond O15-H···O18 1.74 Å, 2.20